Electron affinities of radicals (computed, gas phase, 298.15 K, from a machine-learned potential, ±0.03 eV)

{"radical": "[CH2]C(=O)Nc1ccc(OC(C)=O)c(N)c1", "anion": "[CH2-]C(=O)Nc1ccc(OC(C)=O)c(N)c1", "electron_affinity_ev": 2.030}
{"radical": "[CH2]C(=O)Nc1ccc(S)c(-c2ccccc2)c1", "anion": "[CH2-]C(=O)Nc1ccc(S)c(-c2ccccc2)c1", "electron_affinity_ev": 2.084}
{"radical": "CC(=O)Nc1ccc(OC(C)=O)c([NH])c1", "anion": "CC(=O)Nc1ccc(OC(C)=O)c([NH-])c1", "electron_affinity_ev": 2.182}
{"radical": "[CH2]C(=O)Oc1cc(C(C)(C)C)ccc1N(C)C", "anion": "[CH2-]C(=O)Oc1cc(C(C)(C)C)ccc1N(C)C", "electron_affinity_ev": 2.216}
{"radical": "[CH2]C(=O)Oc1cc(C(C)C)ccc1C(C)(C)C", "anion": "[CH2-]C(=O)Oc1cc(C(C)C)ccc1C(C)(C)C", "electron_affinity_ev": 2.264}
{"radical": "[CH2]C(=O)Oc1ccc(NC(C)=O)cc1N", "anion": "[CH2-]C(=O)Oc1ccc(NC(C)=O)cc1N", "electron_affinity_ev": 2.358}
{"radical": "[CH2]C(=O)Oc1cc(C(N)=O)ccc1C", "anion": "[CH2-]C(=O)Oc1cc(C(N)=O)ccc1C", "electron_affinity_ev": 2.459}
{"radical": "CC(=O)Nc1ccc([S])c(-c2ccccc2)c1", "anion": "CC(=O)Nc1ccc([S-])c(-c2ccccc2)c1", "electron_affinity_ev": 2.621}
{"radical": "CC(=O)[N]c1ccc(S)c(-c2ccccc2)c1", "anion": "CC(=O)[N-]c1ccc(S)c(-c2ccccc2)c1", "electron_affinity_ev": 2.756}
{"radical": "CC(=O)[N]c1ccc(OC(C)=O)c(N)c1", "anion": "CC(=O)[N-]c1ccc(OC(C)=O)c(N)c1", "electron_affinity_ev": 2.823}
{"radical": "[CH2]C(=O)Oc1cc(C#N)ccc1O", "anion": "[CH2-]C(=O)Oc1cc(C#N)ccc1O", "electron_affinity_ev": 3.104}
{"radical": "CC(=O)Oc1cc(C([NH])=O)ccc1C", "anion": "CC(=O)Oc1cc(C([NH-])=O)ccc1C", "electron_affinity_ev": 3.155}
{"radical": "CC(=O)Oc1cc(C#N)ccc1[O]", "anion": "CC(=O)Oc1cc(C#N)ccc1[O-]", "electron_affinity_ev": 3.340}